Bond dissociation enthalpies, computed (gas phase, 298.15 K, machine-learned potential, ±1.8 kJ/mol)

C=CCCC(O)C=C:

bond  radicals formed          bond dissociation enthalpy (kJ/mol)
C-H   [CH]=CC(O)CCC=C + [H]    466
C-H   [CH]=CCCC(O)C=C + [H]    466
C-H   C=[C]C(O)CCC=C + [H]     456
C-H   C=[C]CCC(O)C=C + [H]     451
O-H   C=CCCC([O])C=C + [H]     445
C-C   [CH]=C + [CH2]CC(O)C=C   421
C-H   C=CC[CH]C(O)C=C + [H]    420
C-C   C=CCC[CH]O + [CH]=C      405
C-H   C=C[CH]CC(O)C=C + [H]    359
C-O   C=C[CH]CCC=C + [OH]      344
C-H   C=CCC[C](O)C=C + [H]     333
C-C   [CH2]C=C + [CH2]C(O)C=C  319
C-C   [CH2]CC=C + C=C[CH]O     300

C=CCC(=C)C:

bond  radicals formed       bond dissociation enthalpy (kJ/mol)
C-H   [CH]=C(C)CC=C + [H]   469
C-H   [CH]=CCC(=C)C + [H]   465
C-H   C=[C]CC(=C)C + [H]    452
C-C   C=[C]CC=C + [CH3]     417
C-H   [CH2]C(=C)CC=C + [H]  372
C-C   [CH]=C + [CH2]C(=C)C  365
C-C   [CH2]C=C + C=[C]C     351
C-H   C=C[CH]C(=C)C + [H]   322

FC1CCO1:

bond  radicals formed   bond dissociation enthalpy (kJ/mol)
C-F   [F] + [CH]1CCO1   497
C-H   FC1[CH]CO1 + [H]  434
C-H   F[C]1CCO1 + [H]   414
C-H   FC1C[CH]O1 + [H]  411